## Electron affinities of radicals (computed, gas phase, 298.15 K, machine-learned potential, ±0.4 kcal/mol)

radical: anion; electron affinity (kcal/mol)
- CC1=C[C]1C(=O)O: CC1=C[C-]1C(=O)O; 16.9
- CC1CCCC[N]C1: CC1CCCC[N-]C1; 18.4
- [CH2]C(=O)CP(C)C: [CH2-]C(=O)CP(C)C; 47.2
- CC(=O)[CH]P(C)C: CC(=O)[CH-]P(C)C; 47.5
- [C]#CCC(C)(C)N(C)C: [C-]#CCC(C)(C)N(C)C; 69.1
- CC1=CC1C([O])=O: CC1=CC1C(=O)[O-]; 73.5